## Computed effects of one substituent (gas phase, 298.15 K, ±2 kJ/mol)

### Bond dissociation enthalpy

substituent	molecule	product	bond dissociation enthalpy (kJ/mol)
acetyl	COC(Cc1ccc(C#N)cc1)(OC)C(C)=O	C[O] + CO[C](Cc1ccc(C#N)cc1)C(C)=O	317
methylsulfonyl	COC(Cc1ccc(C#N)cc1)(OC)S(C)(=O)=O	C[O] + CO[C](Cc1ccc(C#N)cc1)S(C)(=O)=O	351
2-hydroxyethyl	COC(CCO)(Cc1ccc(C#N)cc1)OC	C[O] + CO[C](CCO)Cc1ccc(C#N)cc1	370
H	COC(Cc1ccc(C#N)cc1)OC	C[O] + CO[CH]Cc1ccc(C#N)cc1	371
chloro	COC(Cl)(Cc1ccc(C#N)cc1)OC	C[O] + CO[C](Cl)Cc1ccc(C#N)cc1	371
cyanomethyl	COC(CC#N)(Cc1ccc(C#N)cc1)OC	C[O] + CO[C](CC#N)Cc1ccc(C#N)cc1	376

substituent	molecule	product	bond dissociation enthalpy (kJ/mol)
phenyl	CCC(Cc1ccccc1)(OC)OC	CCC([O])(Cc1ccccc1)OC + [CH3]	344
dihydroxyboryl	CCC(CB(O)O)(OC)OC	CCC([O])(CB(O)O)OC + [CH3]	346
acetyl	CCC(CC(C)=O)(OC)OC	CCC([O])(CC(C)=O)OC + [CH3]	346
oxiranyl	CCC(CC1CO1)(OC)OC	CCC([O])(CC1CO1)OC + [CH3]	346
2-hydroxyethyl	CCC(CCCO)(OC)OC	CCC([O])(CCCO)OC + [CH3]	347
H	CCC(C)(OC)OC	CCC(C)([O])OC + [CH3]	347
2-thienyl	CCC(Cc1cccs1)(OC)OC	CCC([O])(Cc1cccs1)OC + [CH3]	347
2-oxopropyl	CCC(CCC(C)=O)(OC)OC	CCC([O])(CCC(C)=O)OC + [CH3]	347

### Proton affinity

substituent	molecule	product	proton affinity (kJ/mol)
nitro	CN(C)c1cc([N+](=O)[O-])no1	CN(C)c1cc([N+](=O)[O-])[nH+]o1	871
cyano	CN(C)c1cc(C#N)no1	CN(C)c1cc(C#N)[nH+]o1	872
trifluoromethyl	CN(C)c1cc(C(F)(F)F)no1	CN(C)c1cc(C(F)(F)F)[nH+]o1	889
methylsulfonyl	CN(C)c1cc(S(C)(=O)=O)no1	CN(C)c1cc(S(C)(=O)=O)[nH+]o1	897
formyl	CN(C)c1cc(C=O)no1	CN(C)c1cc(C=O)[nH+]o1	897
fluoro	CN(C)c1cc(F)no1	CN(C)c1cc(F)[nH+]o1	898
carbamoyl	CN(C)c1cc(C(N)=O)no1	CN(C)c1cc(C(N)=O)[nH+]o1	908
carboxy	CN(C)c1cc(C(=O)O)no1	CN(C)c1cc(C(=O)O)[nH+]o1	908
chloro	CN(C)c1cc(Cl)no1	CN(C)c1cc(Cl)[nH+]o1	909
acetyl	CC(=O)c1cc(N(C)C)on1	CC(=O)c1cc(N(C)C)o[nH+]1	912
bromo	CN(C)c1cc(Br)no1	CN(C)c1cc(Br)[nH+]o1	912
H	CN(C)c1ccno1	CN(C)c1cc[nH+]o1	924
methoxycarbonyl	COC(=O)c1cc(N(C)C)on1	COC(=O)c1cc(N(C)C)o[nH+]1	925
mercapto	CN(C)c1cc(S)no1	CN(C)c1cc(S)[nH+]o1	925
hydroxy	CN(C)c1cc(O)no1	CN(C)c1cc(O)[nH+]o1	925
ethynyl	C#Cc1cc(N(C)C)on1	C#Cc1cc(N(C)C)o[nH+]1	926
vinyl	C=Cc1cc(N(C)C)on1	C=Cc1cc(N(C)C)o[nH+]1	939
methylthio	CSc1cc(N(C)C)on1	CSc1cc(N(C)C)o[nH+]1	939
methyl	Cc1cc(N(C)C)on1	Cc1cc(N(C)C)o[nH+]1	942
methoxy	COc1cc(N(C)C)on1	COc1cc(N(C)C)o[nH+]1	943
hydroxymethyl	CN(C)c1cc(CO)no1	CN(C)c1cc(CO)[nH+]o1	945
ethyl	CCc1cc(N(C)C)on1	CCc1cc(N(C)C)o[nH+]1	946
acetoxy	CC(=O)Oc1cc(N(C)C)on1	CC(=O)Oc1cc(N(C)C)o[nH+]1	947
isopropyl	CC(C)c1cc(N(C)C)on1	CC(C)c1cc(N(C)C)o[nH+]1	948
phenyl	CN(C)c1cc(-c2ccccc2)no1	CN(C)c1cc(-c2ccccc2)[nH+]o1	952
cyclopropyl	CN(C)c1cc(C2CC2)no1	CN(C)c1cc(C2CC2)[nH+]o1	952
tert-butyl	CN(C)c1cc(C(C)(C)C)no1	CN(C)c1cc(C(C)(C)C)[nH+]o1	953
benzyl	CN(C)c1cc(Cc2ccccc2)no1	CN(C)c1cc(Cc2ccccc2)[nH+]o1	955
acetamido	CC(=O)Nc1cc(N(C)C)on1	CC(=O)Nc1cc(N(C)C)o[nH+]1	958
aminomethyl	CN(C)c1cc(CN)no1	CN(C)c1cc(CN)[nH+]o1	959
amino	CN(C)c1cc(N)no1	CN(C)c1cc(N)[nH+]o1	960
dimethylamino	CN(C)c1cc(N(C)C)on1	CN(C)c1cc(N(C)C)o[nH+]1	982